# Conformers, calculated (gas phase, atoms numbered as in the SMILES, hydrogens last, machine-learned potential, ±0.1 kcal/mol)

## C=C(C)C/C(C#CC)=N/C

conformer: shape | relative energy (kcal/mol)
1: C1-C2-C4-C5 120°; C2-C4-C5-C6 -63° | 0.00
2: C1-C2-C4-C5 -12°; C2-C4-C5-C6 -71° | 1.35
3: C1-C2-C4-C5 95°; C2-C4-C5-C6 74° | 1.35
4: C1-C2-C4-C5 -89°; C2-C4-C5-C6 -67° | 1.36
5: C1-C2-C4-C5 11°; C2-C4-C5-C6 73° | 1.41

## C=C(C)C/C(C#N)=N/C

1: C1-C2-C4-C5 -114°; C2-C4-C5-C6 66° | 0.00
2: C1-C2-C4-C5 -12°; C2-C4-C5-C6 -71° | 0.68
3: C1-C2-C4-C5 91°; C2-C4-C5-C6 67° | 1.08
4: C1-C2-C4-C5 83°; C2-C4-C5-C6 62° | 1.08

## C=C(C)C/C(C#N)=N\C

1: C1-C2-C4-C5 -8°; C2-C4-C5-C6 -93° | 0.00
2: C1-C2-C4-C5 -111°; C2-C4-C5-C6 70° | 0.41
3: C1-C2-C4-C5 -119°; C2-C4-C5-C6 -96° | 0.46
4: C1-C2-C4-C5 -121°; C2-C4-C5-C6 -94° | 0.48